# Proton affinities of CSCC(O)CF (calculated, isolated molecules, 298.15 K, ±1.8 kJ/mol)

ion formed: atom; proton affinity (kJ/mol)
C[SH+]CC(O)CF: S; 843
CSCC([OH2+])CF: O; 815